Conformers (computed, isolated molecules, atoms numbered as in the SMILES, hydrogens last, machine-learned potential, ±0.1 kcal/mol)

**N[C@@H]1CS[C@@H](NC(=O)c2ccccc2)[C@@H]2CNCC[C@H]21**

{"conformer": "1", "shape": "H21-N1-C2-C3 71°; S4-C5-N6-C7 -128°; C5-N6-C7-O8 -2°; N6-C7-C9-C10 21°; N1 on C2 equatorial; N6 on C5 equatorial; C16 on C15 equatorial; C19 on C20 equatorial; C5 on C15 equatorial; C2 on C20 equatorial", "relative_energy_kcal_per_mol": 0.00}
{"conformer": "2", "shape": "H21-N1-C2-C3 -171°; S4-C5-N6-C7 -76°; C5-N6-C7-O8 148°; N6-C7-C9-C10 139°; N1 on C2 equatorial; N6 on C5 equatorial; C16 on C15 equatorial; C19 on C20 equatorial; C5 on C15 equatorial; C2 on C20 equatorial", "relative_energy_kcal_per_mol": 3.06}
{"conformer": "3", "shape": "H21-N1-C2-C3 71°; S4-C5-N6-C7 73°; C5-N6-C7-O8 8°; N6-C7-C9-C10 156°; N1 on C2 equatorial; N6 on C5 equatorial; C16 on C15 equatorial; C19 on C20 equatorial; C5 on C15 equatorial; C2 on C20 equatorial", "relative_energy_kcal_per_mol": 3.24}
{"conformer": "4", "shape": "H21-N1-C2-C3 -62°; S4-C5-N6-C7 65°; C5-N6-C7-O8 6°; N6-C7-C9-C10 28°", "relative_energy_kcal_per_mol": 3.32}
{"conformer": "5", "shape": "H21-N1-C2-C3 171°; S4-C5-N6-C7 -124°; C5-N6-C7-O8 -12°; N6-C7-C9-C10 -27°", "relative_energy_kcal_per_mol": 5.48}

**N[C@@H]1CS[C@@H](NC(=O)c2ccccc2)[C@H]2CNCC[C@@H]21**

{"conformer": "1", "shape": "H21-N1-C2-C3 -72°; S4-C5-N6-C7 -128°; C5-N6-C7-O8 -9°; N6-C7-C9-C10 -159°; N1 on C2 axial; N6 on C5 axial; C16 on C15 equatorial; C19 on C20 equatorial; C5 on C15 equatorial; C2 on C20 equatorial", "relative_energy_kcal_per_mol": 0.00}
{"conformer": "2", "shape": "H21-N1-C2-C3 58°; S4-C5-N6-C7 -129°; C5-N6-C7-O8 -8°; N6-C7-C9-C10 -29°; N1 on C2 axial; N6 on C5 axial; C16 on C15 equatorial; C19 on C20 equatorial; C5 on C15 equatorial; C2 on C20 equatorial", "relative_energy_kcal_per_mol": 0.23}
{"conformer": "3", "shape": "H21-N1-C2-C3 -76°; S4-C5-N6-C7 62°; C5-N6-C7-O8 8°; N6-C7-C9-C10 28°; N1 on C2 axial; N6 on C5 axial; C16 on C15 equatorial; C19 on C20 equatorial; C5 on C15 equatorial; C2 on C20 equatorial", "relative_energy_kcal_per_mol": 3.27}
{"conformer": "4", "shape": "H21-N1-C2-C3 179°; S4-C5-N6-C7 -161°; C5-N6-C7-O8 2°; N6-C7-C9-C10 -25°", "relative_energy_kcal_per_mol": 7.52}

**N[C@@H]1CS[C@@H]([N+](=O)[O-])O[C@@H]1S(N)(=O)=O**

{"conformer": "1", "shape": "H15-N1-C2-C3 -81°; S4-C5-N6-O7 81°; O9-C10-S11-N12 -53°; C10-S11-N12-H22 -50°; N1 on C2 axial; N6 on C5 axial; S11 on C10 equatorial; hydrogen bond N12-H···N1 2.18 Å", "relative_energy_kcal_per_mol": 0.00}
{"conformer": "2", "shape": "H15-N1-C2-C3 -177°; S4-C5-N6-O7 84°; O9-C10-S11-N12 63°; C10-S11-N12-H22 114°; N1 on C2 axial; N6 on C5 axial; S11 on C10 equatorial", "relative_energy_kcal_per_mol": 1.25}
{"conformer": "3", "shape": "H15-N1-C2-C3 -67°; S4-C5-N6-O7 -95°; O9-C10-S11-N12 -52°; C10-S11-N12-H22 143°; N1 on C2 axial; N6 on C5 axial; S11 on C10 equatorial", "relative_energy_kcal_per_mol": 2.40}
{"conformer": "4", "shape": "H15-N1-C2-C3 174°; S4-C5-N6-O7 100°; O9-C10-S11-N12 50°; C10-S11-N12-H22 70°; hydrogen bond N1-H···O13 2.18 Å", "relative_energy_kcal_per_mol": 6.69}

**N[C@@H]1CS[C@H]([N+](=O)[O-])O[C@@H]1S(N)(=O)=O**

{"conformer": "1", "shape": "H15-N1-C2-C3 -37°; S4-C5-N6-O7 -84°; O9-C10-S11-N12 -49°; C10-S11-N12-H22 -51°; hydrogen bond N12-H···N1 2.22 Å", "relative_energy_kcal_per_mol": 0.00}
{"conformer": "2", "shape": "H15-N1-C2-C3 52°; S4-C5-N6-O7 91°; O9-C10-S11-N12 -53°; C10-S11-N12-H22 -82°; hydrogen bond N1-H···O8 2.23 Å", "relative_energy_kcal_per_mol": 2.21}
{"conformer": "3", "shape": "H15-N1-C2-C3 61°; S4-C5-N6-O7 66°; O9-C10-S11-N12 58°; C10-S11-N12-H22 124°; N1 on C2 axial; N6 on C5 equatorial; S11 on C10 equatorial", "relative_energy_kcal_per_mol": 2.76}
{"conformer": "4", "shape": "H15-N1-C2-C3 -171°; S4-C5-N6-O7 74°; O9-C10-S11-N12 -45°; C10-S11-N12-H22 91°; N1 on C2 axial; N6 on C5 equatorial; S11 on C10 equatorial", "relative_energy_kcal_per_mol": 3.74}
{"conformer": "5", "shape": "H15-N1-C2-C3 179°; S4-C5-N6-O7 92°; O9-C10-S11-N12 173°; C10-S11-N12-H22 122°; hydrogen bond N1-H···O13 2.25 Å; hydrogen bond N1-H···O8 2.23 Å", "relative_energy_kcal_per_mol": 4.24}

**N[C@@H]1CS[C@H]([N+](=O)[O-])O[C@H]1S(N)(=O)=O**

{"conformer": "1", "shape": "H15-N1-C2-C3 -180°; S4-C5-N6-O7 61°; O9-C10-S11-N12 -59°; C10-S11-N12-H22 67°", "relative_energy_kcal_per_mol": 0.00}
{"conformer": "2", "shape": "H15-N1-C2-C3 -178°; S4-C5-N6-O7 -88°; O9-C10-S11-N12 -55°; C10-S11-N12-H22 -122°; N1 on C2 equatorial; N6 on C5 axial; S11 on C10 equatorial; hydrogen bond N1-H···O13 2.28 Å", "relative_energy_kcal_per_mol": 0.51}
{"conformer": "3", "shape": "H15-N1-C2-C3 -61°; S4-C5-N6-O7 88°; O9-C10-S11-N12 59°; C10-S11-N12-H22 -101°; N1 on C2 equatorial; N6 on C5 axial; S11 on C10 equatorial; hydrogen bond N1-H···O14 2.09 Å", "relative_energy_kcal_per_mol": 1.59}
{"conformer": "4", "shape": "H15-N1-C2-C3 66°; S4-C5-N6-O7 -102°; O9-C10-S11-N12 -56°; C10-S11-N12-H22 108°", "relative_energy_kcal_per_mol": 3.64}
{"conformer": "5", "shape": "H15-N1-C2-C3 -51°; S4-C5-N6-O7 -138°; O9-C10-S11-N12 -55°; C10-S11-N12-H22 107°", "relative_energy_kcal_per_mol": 4.91}

**N[C@@H]1CS[C@H]1NC(=O)NC1NCCCN1**

{"conformer": "1", "shape": "H16-N1-C2-C3 159°; S4-C5-N6-C7 180°; C5-N6-C7-O8 6°; N6-C7-N9-C10 -23°; C7-N9-C10-N11 71°; N9 on C10 axial; hydrogen bond N6-H···N11 2.08 Å", "relative_energy_kcal_per_mol": 0.00}
{"conformer": "2", "shape": "H16-N1-C2-C3 56°; S4-C5-N6-C7 177°; C5-N6-C7-O8 5°; N6-C7-N9-C10 -172°; C7-N9-C10-N11 -171°; N9 on C10 equatorial", "relative_energy_kcal_per_mol": 0.07}
{"conformer": "3", "shape": "H16-N1-C2-C3 164°; S4-C5-N6-C7 175°; C5-N6-C7-O8 7°; N6-C7-N9-C10 -168°; C7-N9-C10-N11 172°; N9 on C10 axial; hydrogen bond N15-H···O8 2.25 Å", "relative_energy_kcal_per_mol": 0.28}
{"conformer": "4", "shape": "H16-N1-C2-C3 162°; S4-C5-N6-C7 178°; C5-N6-C7-O8 5°; N6-C7-N9-C10 -172°; C7-N9-C10-N11 -171°; N9 on C10 equatorial", "relative_energy_kcal_per_mol": 0.72}
{"conformer": "5", "shape": "H16-N1-C2-C3 155°; S4-C5-N6-C7 -171°; C5-N6-C7-O8 -7°; N6-C7-N9-C10 -29°; C7-N9-C10-N11 68°; N9 on C10 equatorial; hydrogen bond N6-H···N11 2.10 Å", "relative_energy_kcal_per_mol": 1.13}